# Calculated bonds broken and formed (gas phase, 298.15 K, bond dissociation enthalpies in kJ/mol, ±2 kJ/mol)

COP(=O)(CCCSC)OC + hydrogen ([H][H]) → COP(=O)(CCCS)OC + methane (C)
Broken: S-C in COP(=O)(CCCSC)OC 309.1, H-H in hydrogen ([H][H]) 435.4
Formed: S-H in COP(=O)(CCCS)OC 367.5, C-H in methane (C) 438.0
ΔH = 744.5 - 805.5 = -61.0 kJ/mol